**Geometry (computed, gas phase, Å, at the energy minimum)**

33
C10H16N4O2S
C 0.9755 1.6295 -2.9281
C 0.7175 1.7969 -1.5817
H -1.8121 -2.4681 -1.1287
H -0.1352 0.1068 3.7176
O -2.5512 0.2651 -0.4526
N -0.5906 0.4794 1.6497
C 0.0297 -0.7474 1.1431
H -1.5959 0.3598 1.6988
H 0.4281 -2.7456 1.8873
O -1.3342 -0.1688 -2.5698
N 3.2445 2.3718 -2.5625
H 0.9942 1.1391 2.8360
C -0.0586 0.8795 2.9466
S -1.3274 0.1436 -1.1786
H -2.4461 -1.9752 1.1950
H -0.6558 -1.8254 2.9237
H 2.5394 1.8267 -4.3926
C -0.3963 -2.0295 1.8862
H 1.1055 -0.5870 1.2283
H -1.7976 -3.6127 1.3015
N 2.9864 2.5433 -1.2657
H 1.6431 2.4295 0.2668
H -0.3085 -3.2047 -0.5931
H -0.5915 1.7622 3.2925
C 2.2664 1.9334 -3.3521
N -0.5313 1.5758 -0.9744
H 0.6041 -1.0849 -0.9567
C -0.3038 -1.0618 -0.3542
C 1.7781 2.2665 -0.7964
C -1.5496 -2.5819 1.0569
H 0.2201 1.2812 -3.6138
C -1.0341 -2.4224 -0.3690
H -0.5128 1.7250 0.0397

Structure: CN[C@H]1CCC[C@H]1S(=O)(=O)Nc1ccnnc1

33
C10H16N4O2S
H -1.7723 -3.2732 -0.8448
H -0.6427 -1.5596 0.5158
H 2.7623 2.2630 1.3701
C 0.3984 -3.3376 -1.1767
N 0.4466 1.3673 0.1415
H 1.7480 -2.1608 -2.4333
N -1.7552 -0.3033 -0.6835
H 2.2830 -2.2938 -0.7702
C 0.6175 -0.9004 -1.0886
C 1.8516 2.8117 1.5551
S 1.5033 0.0985 0.0766
H -1.2276 -2.4768 -2.3274
H -1.4408 3.0269 0.9208
H -1.9431 -0.1472 -1.6679
H 0.5370 -4.1512 -1.8847
H 0.4955 -0.2767 -1.9753
N 0.7719 4.6820 2.6367
H 2.7578 4.2842 2.8318
C 0.6399 2.4446 1.0027
O 1.5568 -0.5953 1.3290
C -0.7519 -1.3506 -0.5526
H -3.7038 0.2064 -0.1284
H -0.5204 1.0517 -0.0113
N -0.3960 4.3229 2.0978
C 1.4033 -2.1920 -1.4027
H 0.5253 -3.7458 -0.1739
C -0.4598 3.2546 1.3203
C -3.0055 -0.6163 0.0055
C -0.9733 -2.6773 -1.2820
H -2.8031 -0.7189 1.0704
O 2.7317 0.5573 -0.4911
C 1.8438 3.9431 2.3662
H -3.4785 -1.5374 -0.3459

Structure: CN[C@H]1CCC[C@@H]1S(=O)(=O)Nc1ccnnc1

21
C9H9NO2
C 0.6004 0.5140 1.5898
C -1.0087 -1.9803 1.0327
H 1.7870 -0.8916 0.5112
C 1.1486 0.7971 -0.7353
C 0.7010 0.5059 -2.0872
H -0.7419 -1.8133 2.0647
C 0.3404 0.2610 -3.2094
C 0.8932 -0.2944 0.3347
O 0.2604 3.0925 -0.7112
H -1.3029 -2.9880 0.7836
H -2.4357 -1.0811 -0.4328
H 0.0349 2.5253 1.8464
H -1.8709 0.0559 0.8676
H -0.1120 -1.7156 -0.9573
H 2.2198 1.0170 -0.7654
H 0.0181 0.0574 -4.2003
C -0.2612 -1.2102 -0.0139
N 0.3389 1.8151 1.1997
O 0.5616 0.1183 2.7273
C -1.6845 -0.8481 0.3054
C 0.5134 2.0629 -0.1504

Structure: C#C[C@H]1C(=O)NC(=O)[C@H]1C1CC1